Computed conformers (gas phase, atoms numbered as in the SMILES, hydrogens last, ±0.1 kcal/mol):

**N#CCc1cccc(Sc2ccccc2)c1Cl**

conformer: shape, ΔE (kcal/mol)
1: C2-C3-C4-C5 0°; C7-C8-S9-C10 0°; C8-S9-C10-C11 89°, 0.00
2: C2-C3-C4-C5 -1°; C7-C8-S9-C10 117°; C8-S9-C10-C11 148°, 0.94
3: C2-C3-C4-C5 -106°; C7-C8-S9-C10 -1°; C8-S9-C10-C11 -92°, 1.20
4: C2-C3-C4-C5 -103°; C7-C8-S9-C10 120°; C8-S9-C10-C11 150°, 2.05
5: C2-C3-C4-C5 104°; C7-C8-S9-C10 120°; C8-S9-C10-C11 146°, 2.32

**O=C(c1ccc(Cc2cccc3ccccc23)nc1)[C@@H]1CCCN1**

1: O1-C2-C3-C4 2°; C5-C6-C7-C8 42°; C6-C7-C8-C9 -113°; O1-C2-C20-C21 104°; hydrogen bond N24-H···O1 2.12 Å, 0.00
2: O1-C2-C3-C4 -178°; C5-C6-C7-C8 41°; C6-C7-C8-C9 -111°; O1-C2-C20-C21 104°; hydrogen bond N24-H···O1 2.12 Å, 0.44
3: O1-C2-C3-C4 -177°; C5-C6-C7-C8 -43°; C6-C7-C8-C9 111°; O1-C2-C20-C21 104°; hydrogen bond N24-H···O1 2.12 Å, 0.53
4: O1-C2-C3-C4 171°; C5-C6-C7-C8 45°; C6-C7-C8-C9 -111°; O1-C2-C20-C21 116°, 0.70
5: O1-C2-C3-C4 0°; C5-C6-C7-C8 89°; C6-C7-C8-C9 4°; O1-C2-C20-C21 105°; hydrogen bond N24-H···O1 2.12 Å, 1.71